# Proton affinities, computed (gas phase, 298.15 K, ±2 kJ/mol)

## FC(F)(F)n1cccn1

| ion formed | atom | proton affinity (kJ/mol) |
| --- | --- | --- |
| FC(F)(F)n1ccc[nH+]1 | N | 851.1 |

## CN=CCC1CCC1

| ion formed | atom | proton affinity (kJ/mol) |
| --- | --- | --- |
| C[NH+]=CCC1CCC1 | N | 953.2 |

## Nc1ccncc1

| ion formed | atom | proton affinity (kJ/mol) |
| --- | --- | --- |
| Nc1cc[nH+]cc1 | N | 982.7 |
| [NH3+]c1ccncc1 | N | 836.7 |

## COCCOC=CC(C)(C)C

| ion formed | atom | proton affinity (kJ/mol) |
| --- | --- | --- |
| COCC[OH+]C=CC(C)(C)C | O | 844.4 |
| C[OH+]CCOC=CC(C)(C)C | O | 844.1 |

## CN(C)CSCC(=O)O

| ion formed | atom | proton affinity (kJ/mol) |
| --- | --- | --- |
| C[NH+](C)CSCC(=O)O | N | 975.4 |

## O=C(CNC1SC(O)NC1OC(F)(F)F)c1cccnn1

| ion formed | atom | proton affinity (kJ/mol) |
| --- | --- | --- |
| O=C(C[NH2+]C1SC(O)NC1OC(F)(F)F)c1cccnn1 | N | 924.3 |
| O=C(CNC1SC(O)NC1OC(F)(F)F)c1cccn[nH+]1 | N | 911.2 |
| O=C(CNC1SC(O)[NH2+]C1OC(F)(F)F)c1cccnn1 | N | 883.3 |
| O=C(CNC1SC(O)NC1OC(F)(F)F)c1ccc[nH+]n1 | N | 874.4 |

## CCC1CCCC(F)O1

| ion formed | atom | proton affinity (kJ/mol) |
| --- | --- | --- |
| CCC1CCCC(F)[OH+]1 | O | 814.7 |

## C=Cc1cc(Br)cc(C=O)c1

| ion formed | atom | proton affinity (kJ/mol) |
| --- | --- | --- |
| C=Cc1cc(Br)cc(C=[OH+])c1 | O | 825.4 |

## O=Cc1nc(CO)cnc1Cl

| ion formed | atom | proton affinity (kJ/mol) |
| --- | --- | --- |
| O=Cc1[nH+]c(CO)cnc1Cl | N | 893.2 |
| O=Cc1nc(CO)c[nH+]c1Cl | N | 864.3 |
| OCc1cnc(Cl)c(C=[OH+])n1 | O | 825.8 |

## CP(C)C(O)CC=O

| ion formed | atom | proton affinity (kJ/mol) |
| --- | --- | --- |
| C[PH+](C)C(O)CC=O | P | 943.1 |
| CP(C)C([OH2+])CC=O | O | 839.1 |
| CP(C)C(O)CC=[OH+] | O | 838.2 |